**Heats of reaction (computed, isolated molecules, 298.15 K, from a machine-learned potential, ±3 kJ/mol)**

reaction: type | heat of reaction (kJ/mol) | Gibbs energy of reaction (kJ/mol)
[SiH3]C=CC=CCc1ccccc1 + Cl (hydrogen chloride) = [SiH3]CC(Cl)C=CCc1ccccc1: addition of hydrogen chloride to the C=C bond | -46 | 1
[SiH3]C=CC=CCc1ccccc1 + O[N+](=O)[O-] (nitric acid) = O=[N+]([O-])c1ccc(CC=CC=C[SiH3])cc1 + O (water): nitration of the aromatic ring with nitric acid | -128 | -121
[SiH3]C=CC=CCc1ccccc1 + ClCl (chlorine) = [SiH3]C=CC=CCc1ccc(Cl)cc1 + Cl (hydrogen chloride): chlorination of the aromatic ring | -123 | -120
[SiH3]C=CC=CCc1ccccc1 + C=CC=C (1,3-butadiene) = [SiH3]C=CC1CC=CCC1Cc1ccccc1: Diels-Alder reaction with 1,3-butadiene | -149 | -86